## Calculated conformers (isolated molecules, atoms numbered as in the SMILES, hydrogens last, from a machine-learned potential, ±0.1 kcal/mol)

### C/C(=C(F)\C(=N/c1ccnnc1)C(F)F)c1cncc(N)c1

{"conformer": "1", "shape": "C2-C3-C5-N6 70°; C5-N6-C7-C8 -127°; C3-C5-C13-F14 61°; C1-C2-C16-C17 55°; C19-C20-N21-H32 27°", "energy_above_the_lowest_kcal_per_mol": 0.00}
{"conformer": "2", "shape": "C2-C3-C5-N6 61°; C5-N6-C7-C8 54°; C3-C5-C13-F14 51°; C1-C2-C16-C17 -35°; C19-C20-N21-H32 -156°", "energy_above_the_lowest_kcal_per_mol": 0.12}
{"conformer": "3", "shape": "C2-C3-C5-N6 72°; C5-N6-C7-C8 60°; C3-C5-C13-F14 67°; C1-C2-C16-C17 135°; C19-C20-N21-H32 25°", "energy_above_the_lowest_kcal_per_mol": 0.33}
{"conformer": "4", "shape": "C2-C3-C5-N6 63°; C5-N6-C7-C8 56°; C3-C5-C13-F14 53°; C1-C2-C16-C17 135°; C19-C20-N21-H32 -156°", "energy_above_the_lowest_kcal_per_mol": 0.45}
{"conformer": "5", "shape": "C2-C3-C5-N6 71°; C5-N6-C7-C8 60°; C3-C5-C13-F14 62°; C1-C2-C16-C17 44°; C19-C20-N21-H32 155°", "energy_above_the_lowest_kcal_per_mol": 0.63}

### C/C(=C(F)\C(=N\c1ccnnc1)C(F)F)c1cncc(N)c1

{"conformer": "1", "shape": "C2-C3-C5-N6 29°; C5-N6-C7-C8 118°; C3-C5-C13-F14 -78°; C1-C2-C16-C17 -38°; C19-C20-N21-H32 -155°", "energy_above_the_lowest_kcal_per_mol": 0.00}
{"conformer": "2", "shape": "C2-C3-C5-N6 36°; C5-N6-C7-C8 -65°; C3-C5-C13-F14 -83°; C1-C2-C16-C17 47°; C19-C20-N21-H32 155°", "energy_above_the_lowest_kcal_per_mol": 0.03}
{"conformer": "3", "shape": "C2-C3-C5-N6 -36°; C5-N6-C7-C8 -71°; C3-C5-C13-F14 143°; C1-C2-C16-C17 -49°; C19-C20-N21-H32 -156°", "energy_above_the_lowest_kcal_per_mol": 0.47}
{"conformer": "4", "shape": "C2-C3-C5-N6 -27°; C5-N6-C7-C8 73°; C3-C5-C13-F14 102°; C1-C2-C16-C17 129°; C19-C20-N21-H32 25°", "energy_above_the_lowest_kcal_per_mol": 0.66}
{"conformer": "5", "shape": "C2-C3-C5-N6 30°; C5-N6-C7-C8 69°; C3-C5-C13-F14 97°; C1-C2-C16-C17 138°; C19-C20-N21-H32 156°", "energy_above_the_lowest_kcal_per_mol": 0.73}